**Enthalpies of homolysis (computed, isolated molecules, 298.15 K, ±2 kJ/mol)**

C#CCC(N)C[N+](=O)[O-]

bond: radicals formed | enthalpy of homolysis (kJ/mol)
C-N: C#CCC([CH2])N + O=[N+][O-] | 258.3
C-C: C#C[CH2] + N[CH]C[N+](=O)[O-] | 290.1
C-C: C#CC[CH]N + [CH2][N+](=O)[O-] | 351.5
C-N: C#CC[CH]C[N+](=O)[O-] + amino radical ([NH2]) | 364.5
C-H: C#CC[C](N)C[N+](=O)[O-] + hydrogen atom ([H]) | 374.0
C-H: C#C[CH]C(N)C[N+](=O)[O-] + hydrogen atom ([H]) | 377.4
C-H: C#CCC(N)[CH][N+](=O)[O-] + hydrogen atom ([H]) | 409.0
N-H: C#CCC([NH])C[N+](=O)[O-] + hydrogen atom ([H]) | 424.7
C-C: [C]#C + [CH2]C(N)C[N+](=O)[O-] | 529.5
C-H: [C]#CCC(N)C[N+](=O)[O-] + hydrogen atom ([H]) | 557.7

C=CCC(N)CC

C-C: allyl radical ([CH2]C=C) + CC[CH]N | 290.1
C-C: C=CC[CH]N + ethyl radical ([CH2]C) | 343.0
C-H: C=C[CH]C(N)CC + hydrogen atom ([H]) | 364.1
C-N: C=CC[CH]CC + amino radical ([NH2]) | 365.1
C-C: [CH2]C(N)CC=C + methyl radical ([CH3]) | 380.3
C-H: C=CC[C](N)CC + hydrogen atom ([H]) | 381.8
C-H: C=CCC(N)[CH]C + hydrogen atom ([H]) | 414.3
N-H: C=CCC([NH])CC + hydrogen atom ([H]) | 420.5
C-H: [CH2]CC(N)CC=C + hydrogen atom ([H]) | 423.0
C-C: vinyl radical ([CH]=C) + [CH2]C(N)CC | 425.2
C-H: C=[C]CC(N)CC + hydrogen atom ([H]) | 450.3
C-H: [CH]=CCC(N)CC + hydrogen atom ([H]) | 465.9

C=CCC(N)CC(C)(C)C

C-C: allyl radical ([CH2]C=C) + CC(C)(C)C[CH]N | 279.8
C-C: C=CC[CH]N + [CH2]C(C)(C)C | 337.4
C-N: C=CC[CH]CC(C)(C)C + amino radical ([NH2]) | 355.4
C-C: [CH2]C(N)CC=C + tert-butyl radical (C[C](C)C) | 358.5
C-C: C=CCC(N)C[C](C)C + methyl radical ([CH3]) | 360.5
C-H: C=C[CH]C(N)CC(C)(C)C + hydrogen atom ([H]) | 360.6
C-H: C=CC[C](N)CC(C)(C)C + hydrogen atom ([H]) | 374.2
C-H: C=CCC(N)[CH]C(C)(C)C + hydrogen atom ([H]) | 412.9
N-H: C=CCC([NH])CC(C)(C)C + hydrogen atom ([H]) | 420.3
C-H: [CH2]C(C)(C)CC(N)CC=C + hydrogen atom ([H]) | 422.0
C-C: vinyl radical ([CH]=C) + [CH2]C(N)CC(C)(C)C | 423.8
C-H: C=[C]CC(N)CC(C)(C)C + hydrogen atom ([H]) | 450.1
C-H: [CH]=CCC(N)CC(C)(C)C + hydrogen atom ([H]) | 466.4